Calculated electron affinities of radicals (isolated molecules, 298.15 K, ±0.5 kcal/mol)

radical                anion                   electron affinity (kcal/mol)
[CH2]S(=O)(=O)N1CCCC1  [CH2-]S(=O)(=O)N1CCCC1  50.3